# Computed bond strengths (isolated molecules, 298.15 K, from a machine-learned potential, ±0.6 kcal/mol)

## C#CCC=CC(=C)c1ccc(C#N)cc1

bond	radicals formed	bond dissociation enthalpy (kcal/mol)
C-H	C#C[CH]C=CC(=C)c1ccc(C#N)cc1 + hydrogen atom ([H])	74.7
C-C	C#C[CH2] + [CH]=CC(=C)c1ccc(C#N)cc1	89.8
C-H	C#CCC=[C]C(=C)c1ccc(C#N)cc1 + hydrogen atom ([H])	102.1
C-C	[C]#C + [CH2]C=CC(=C)c1ccc(C#N)cc1	104.9
C-C	C#CCC=C[C]=C + N#Cc1cc[c]cc1	105.7
C-C	[CH]=CCC#C + C=[C]c1ccc(C#N)cc1	106.7
C-H	C#CC[C]=CC(=C)c1ccc(C#N)cc1 + hydrogen atom ([H])	109.8
C-H	[CH]=C(C=CCC#C)c1ccc(C#N)cc1 + hydrogen atom ([H])	112.6
C-H	C#CCC=CC(=C)c1[c]cc(C#N)cc1 + hydrogen atom ([H])	113.5
C-H	C#CCC=CC(=C)c1c[c]c(C#N)cc1 + hydrogen atom ([H])	114.3
C-H	[C]#CCC=CC(=C)c1ccc(C#N)cc1 + hydrogen atom ([H])	133.4
C-C	C#CCC=CC(=C)c1cc[c]cc1 + [C]#N	134.1

## CCC(C)(C)CC(F)(F)F

bond	radicals formed	bond dissociation enthalpy (kcal/mol)
C-C	ethyl radical ([CH2]C) + C[C](C)CC(F)(F)F	83.2
C-C	CC[C](C)CC(F)(F)F + methyl radical ([CH3])	84.9
C-C	CC[C](C)C + [CH2]C(F)(F)F	88.0
C-C	methyl radical ([CH3]) + [CH2]C(C)(C)CC(F)(F)F	89.6
C-H	C[CH]C(C)(C)CC(F)(F)F + hydrogen atom ([H])	98.8
C-C	[CH2]C(C)(C)CC + F[C](F)F	100.2
C-H	CCC(C)(C)[CH]C(F)(F)F + hydrogen atom ([H])	101.0
C-H	[CH2]CC(C)(C)CC(F)(F)F + hydrogen atom ([H])	101.1
C-H	[CH2]C(C)(CC)CC(F)(F)F + hydrogen atom ([H])	102.5
C-F	CCC(C)(C)C[C](F)F + fluorine atom ([F])	126.3